Reaction energies (computed, gas phase, 298.15 K, ±0.03 eV)

reaction,type,ΔH (eV),ΔG (eV)
CN(C)C1CC(=O)N(CN)C1 + ClCl -> CN(C)C1(Cl)CC(=O)N(CN)C1 + Cl,chlorination of a saturated carbon,-1.540,-1.509
C=COC(C=C)c1ccncc1 + C -> C=CCOC=C + Cc1ccncc1,exchange of groups with methane,0.173,0.039
CC(=O)Nc1cccc(S(=O)(=O)NCCl)c1 + ClCl -> O=C(CCl)Nc1cccc(S(=O)(=O)NCCl)c1 + Cl,chlorination of a saturated carbon,-1.155,-1.097
O=C(C=C(O)C1CCC1)CB(O)O + [H][H] -> CCCCC(O)=CC(=O)CB(O)O,opening of the four-membered ring with hydrogen,-1.462,-1.161
COC(O)(C=O)CCCl + ClCl -> COC(O)(C=O)CC(Cl)Cl + Cl,chlorination of a saturated carbon,-1.146,-1.116
CN1CCC(CO)C1 + C -> CC1CCN(C)C1 + CO,exchange of groups with methane,0.366,0.247